# Bond dissociation enthalpy by substituent, computed (isolated molecules, 298.15 K, machine-learned potential, ±0.5 kcal/mol)

substituent: molecule; product; bond dissociation enthalpy (kcal/mol)
tert-butyl: CC(C)(C)CSCCO; CC(C)(C)C[S] + [CH2]CO; 74.5
dimethylamino: CN(C)CSCCO; CN(C)C[S] + [CH2]CO; 74.6
ethyl: CCCSCCO; CCC[S] + [CH2]CO; 74.9
carboxymethyl: O=C(O)CCSCCO; O=C(O)CC[S] + [CH2]CO; 75.1
methyl: CCSCCO; CC[S] + [CH2]CO; 75.1
trifluoromethyl: OCCSCC(F)(F)F; [CH2]CO + FC(F)(F)C[S]; 75.5
vinyl: C=CCSCCO; C=CC[S] + [CH2]CO; 75.5
cyclopropyl: OCCSCC1CC1; [CH2]CO + [S]CC1CC1; 75.7
2-oxopropyl: CC(=O)CCSCCO; CC(=O)CC[S] + [CH2]CO; 75.8
benzyl: OCCSCCc1ccccc1; [CH2]CO + [S]CCc1ccccc1; 75.9
fluoro: OCCSCF; [CH2]CO + FC[S]; 76.2
chloro: OCCSCCl; [CH2]CO + [S]CCl; 76.4
bromo: OCCSCBr; [CH2]CO + [S]CBr; 76.6
formyl: O=CCSCCO; O=CC[S] + [CH2]CO; 76.8
ethynyl: C#CCSCCO; C#CC[S] + [CH2]CO; 77.2
phenyl: OCCSCc1ccccc1; [CH2]CO + [S]Cc1ccccc1; 77.4
amino: NCSCCO; NC[S] + [CH2]CO; 77.4
acetamido: CC(=O)NCSCCO; CC(=O)NC[S] + [CH2]CO; 77.5
cyano: N#CCSCCO; N#CC[S] + [CH2]CO; 77.6
acetyl: CC(=O)CSCCO; CC(=O)C[S] + [CH2]CO; 77.7

tert-butyl: CC(C)(C)CNC(=O)c1cccc(C(C)(C)C)c1; CC(C)(C)CNC(=O)c1[c]c(C(C)(C)C)ccc1 + [H]; 109.1
chloro: CC(C)(C)c1cccc(C(=O)NCCl)c1; CC(C)(C)c1[c]c(C(=O)NCCl)ccc1 + [H]; 109.2
methoxy: COCNC(=O)c1cccc(C(C)(C)C)c1; COCNC(=O)c1[c]c(C(C)(C)C)ccc1 + [H]; 109.3
isopropyl: CC(C)CNC(=O)c1cccc(C(C)(C)C)c1; CC(C)CNC(=O)c1[c]c(C(C)(C)C)ccc1 + [H]; 109.3
H: CNC(=O)c1cccc(C(C)(C)C)c1; CNC(=O)c1[c]c(C(C)(C)C)ccc1 + [H]; 109.4
amino: CC(C)(C)c1cccc(C(=O)NCN)c1; CC(C)(C)c1[c]c(C(=O)NCN)ccc1 + [H]; 109.4
mercapto: CC(C)(C)c1cccc(C(=O)NCS)c1; CC(C)(C)c1[c]c(C(=O)NCS)ccc1 + [H]; 109.4
cyclopropyl: CC(C)(C)c1cccc(C(=O)NCC2CC2)c1; CC(C)(C)c1[c]c(C(=O)NCC2CC2)ccc1 + [H]; 109.5
carbamoyl: CC(C)(C)c1cccc(C(=O)NCC(N)=O)c1; CC(C)(C)c1[c]c(C(=O)NCC(N)=O)ccc1 + [H]; 109.5
vinyl: C=CCNC(=O)c1cccc(C(C)(C)C)c1; C=CCNC(=O)c1[c]c(C(C)(C)C)ccc1 + [H]; 109.5
acetoxy: CC(=O)OCNC(=O)c1cccc(C(C)(C)C)c1; CC(=O)OCNC(=O)c1[c]c(C(C)(C)C)ccc1 + [H]; 109.5
ethynyl: C#CCNC(=O)c1cccc(C(C)(C)C)c1; C#CCNC(=O)c1[c]c(C(C)(C)C)ccc1 + [H]; 109.5
fluoro: CC(C)(C)c1cccc(C(=O)NCF)c1; CC(C)(C)c1[c]c(C(=O)NCF)ccc1 + [H]; 109.7
methylsulfonyl: CC(C)(C)c1cccc(C(=O)NCS(C)(=O)=O)c1; CC(C)(C)c1[c]c(C(=O)NCS(C)(=O)=O)ccc1 + [H]; 109.7
carboxy: CC(C)(C)c1cccc(C(=O)NCC(=O)O)c1; CC(C)(C)c1[c]c(C(=O)NCC(=O)O)ccc1 + [H]; 109.7
nitro: CC(C)(C)c1cccc(C(=O)NC[N+](=O)[O-])c1; CC(C)(C)c1[c]c(C(=O)NC[N+](=O)[O-])ccc1 + [H]; 109.7
acetyl: CC(=O)CNC(=O)c1cccc(C(C)(C)C)c1; CC(=O)CNC(=O)c1[c]c(C(C)(C)C)ccc1 + [H]; 109.7
formyl: CC(C)(C)c1cccc(C(=O)NCC=O)c1; CC(C)(C)c1[c]c(C(=O)NCC=O)ccc1 + [H]; 109.8
hydroxy: CC(C)(C)c1cccc(C(=O)NCO)c1; CC(C)(C)c1[c]c(C(=O)NCO)ccc1 + [H]; 109.9
hydroxymethyl: CC(C)(C)c1cccc(C(=O)NCCO)c1; CC(C)(C)c1[c]c(C(=O)NCCO)ccc1 + [H]; 110.7